Calculated enthalpies of isomers (gas phase, 298.15 K)

**C10H10F3N (±0.2 kcal/mol)**

isomer	relative enthalpy (kcal/mol)
Nc1cccc(/C=C\CC(F)(F)F)c1	1.4
Nc1cccc(/C=C/CC(F)(F)F)c1	0.0

**C9H9N5O4S (±0.8 kcal/mol)**

isomer	relative enthalpy (kcal/mol)
CCS(=O)(=O)c1nnnc(C#N)c1/C=N/OC(C)=O	84.6
CS(=O)(=O)c1ccnc(C=O)c1OCn1ncnn1	43.8
NS(=O)(=O)c1nc(NC(=O)Nc2ccccc2)no1	0.0
C[C@H](C(=O)Oc1nc[nH]n1)S(=O)(=O)c1ccnnc1	26.2
CC(=O)Nc1coc(NS(=O)(=O)c2cnncn2)c1	30.9

**C9H18OSi (±0.5 kcal/mol)**

isomer	relative enthalpy (kcal/mol)
COCC=C=CC[Si](C)(C)C	38.8
C[Si](C)(C)CC=C=CCCO	28.2
CC(=O)C/C=C(\C)[Si](C)(C)C	0.0
C=CC/C=C(\O)C[Si](C)(C)C	10.7
C[Si](C)(C)CC(=O)C1CCC1	3.0
C=C(C)C/C(O)=C/[Si](C)(C)C	6.3

**C11H16F2N2O2S4Si (±0.3 kcal/mol)**

isomer	relative enthalpy (kcal/mol)
C[Si](C)(CC(F)F)[C@]1(S[C@H](C(=O)O)c2nc(S)c(N)s2)CS1	0.5
C[Si](C)(CC(F)F)[C@]1(S[C@@H](C(=O)O)c2nc(S)c(N)s2)CS1	0.0

**C8H11NO (±0.2 kcal/mol)**

isomer	relative enthalpy (kcal/mol)
C=C(C)C(=C)/C=C\C(N)=O	2.8
C=C(C)C(=C)/C=C/C(N)=O	0.0

**C10H11N5O (±0.7 kcal/mol)**

isomer	relative enthalpy (kcal/mol)
OCCc1[nH]nnc1/C=N/c1ccccn1	44.6
CC(C)c1nccnc1C(=O)c1nnc[nH]1	33.6
C=Cc1cc(OCn2ccc(C)n2)nnn1	82.8
NCN(C(=O)c1cnn[nH]1)c1ccccc1	31.2
Cn1cnc(NC(=O)Nc2ccccc2)n1	0.0
C#CN(Cc1n[nH]cc1OC)c1cn[nH]c1	110.7
NCc1ccccc1C(=O)Nc1cn[nH]n1	21.9
C[C@H](/N=N/c1ccccc1)Nc1ncno1	64.6

**C9H14 (±0.4 kcal/mol)**

isomer	relative enthalpy (kcal/mol)
C#CC1CCCCCC1	9.4
C1C[C@H]2[C@H](C1)[C@H]1CC[C@@H]21	28.0
C#CC1(C)CCCCC1	0.0
C1CC[C@]23CC[C@H]2[C@@H]3C1	3.8

**C5H11OPS (±0.4 kcal/mol)**

isomer	relative enthalpy (kcal/mol)
C=C(C)C[P@H][S@](C)=O	36.3
CSC(=O)CP(C)C	0.3
CC(=O)SCP(C)C	0.0
CP(C)/C=C/OCS	29.4
C=CCC[P@H][S@](C)=O	41.6
C[S@](=O)[P@H]CC1CC1	46.6
COC(=S)CP(C)C	14.9
CP(C)C[C@H](S)C=O	13.5
CP(C)/C=C/[S@](C)=O	37.6
CC(=S)OCP(C)C	16.3